# Calculated isomers of C5H7F3S (isolated molecules, 298.15 K, ±0.19 kcal/mol)

| isomer | enthalpy above the lowest of these (kcal/mol) |
| --- | --- |
| CSC/C=C/C(F)(F)F | 0.0 |
| CSC/C=C\C(F)(F)F | 2.0 |